Calculated vibrations of CS[C@H](NC(=O)c1ccccc1)OC(C)=O, C11H13NO3S (isolated molecules, harmonic)

Harmonic vibrations (cm^-1): 18, 31, 44, 47, 57, 79, 102, 114, 159, 160, 186, 212, 239, 300, 329, 391, 405, 413, 446, 503, 524, 556, 615, 625, 667, 701, 717, 727, 738, 781, 813, 862, 864, 908, 949, 981, 993, 997, 997, 1014, 1018, 1037, 1049, 1073, 1100, 1117, 1175, 1188, 1206, 1257, 1267, 1327, 1340, 1357, 1359, 1386, 1413, 1476, 1479, 1481, 1487, 1492, 1519, 1548, 1631, 1653, 1741, 1792, 3050, 3066, 3137, 3142, 3142, 3152, 3176, 3182, 3187, 3198, 3208, 3215, 3656
Zero-point energy: 596.6 kJ/mol
Entropy at 298.15 K (vibrations below 60 cm^-1 counted as 60): 553.6 J/(mol K)
Rotational constants (GHz): 0.857, 0.253, 0.220